Calculated reaction enthalpies from bond strengths (gas phase, 298.15 K, bond dissociation enthalpies in kcal/mol, ±0.5 kcal/mol)

CC1CCC=CC1P(C)C + chloromethane, CCl -> CP(C)C + CC1CCC=CC1Cl: ΔH -4.7 kcal/mol
  broken: P-C in CC1CCC=CC1P(C)C 56.2, C-Cl in chloromethane, CCl 83.6
  formed: P-C in CP(C)C 74.2, C-Cl in CC1CCC=CC1Cl 70.3

CCC1CCC=CC1C=O + bromine, BrBr -> CCC1CCC=CC1Br + O=CBr: ΔH -12.0 kcal/mol
  broken: C-C in CCC1CCC=CC1C=O 67.2, Br-Br in bromine, BrBr 46.0
  formed: C-Br in CCC1CCC=CC1Br 57.5, C-Br in O=CBr 67.7